Calculated electron affinities of radicals (isolated molecules, 298.15 K, ±0.6 kcal/mol):

{"radical": "O=C1CCC(C(=O)O)C[C]1Cc1ccccc1", "anion": "O=C1CCC(C(=O)O)C[C-]1Cc1ccccc1", "electron_affinity_kcal_per_mol": 46.3}
{"radical": "O=C(O)[C]1CCC(=O)C(Cc2ccccc2)C1", "anion": "O=C(O)[C-]1CCC(=O)C(Cc2ccccc2)C1", "electron_affinity_kcal_per_mol": 46.9}
{"radical": "O=C(O)C1C[CH]C(=O)C(Cc2ccccc2)C1", "anion": "O=C(O)C1C[CH-]C(=O)C(Cc2ccccc2)C1", "electron_affinity_kcal_per_mol": 48.3}
{"radical": "[O]C(=O)C1CCC(=O)C(Cc2ccccc2)C1", "anion": "O=C([O-])C1CCC(=O)C(Cc2ccccc2)C1", "electron_affinity_kcal_per_mol": 90.2}